Calculated conformers of COCC(=O)Cc1cccs1 (isolated molecules, atoms numbered as in the SMILES, hydrogens last, ±0.4 kJ/mol)

{"conformer": "1", "shape": "C1-O2-C3-C4 171°; O2-C3-C4-O5 149°; C3-C4-C6-C7 -66°; C4-C6-C7-C8 -88°", "delta_e_kj_per_mol": 0.00}
{"conformer": "2", "shape": "C1-O2-C3-C4 173°; O2-C3-C4-O5 150°; C3-C4-C6-C7 -64°; C4-C6-C7-C8 102°", "delta_e_kj_per_mol": 1.61}
{"conformer": "3", "shape": "C1-O2-C3-C4 -75°; O2-C3-C4-O5 146°; C3-C4-C6-C7 -64°; C4-C6-C7-C8 94°", "delta_e_kj_per_mol": 3.91}
{"conformer": "4", "shape": "C1-O2-C3-C4 -72°; O2-C3-C4-O5 -5°; C3-C4-C6-C7 -83°; C4-C6-C7-C8 -61°", "delta_e_kj_per_mol": 6.57}
{"conformer": "5", "shape": "C1-O2-C3-C4 77°; O2-C3-C4-O5 -5°; C3-C4-C6-C7 50°; C4-C6-C7-C8 -108°", "delta_e_kj_per_mol": 7.26}